**Conformers of O=CCCCc1ccc(Cl)cc1 (computed, gas phase, atoms numbered as in the SMILES, hydrogens last, ±0.1 kcal/mol)**

conformer	shape	ΔE (kcal/mol)
1	O1-C2-C3-C4 3°; C2-C3-C4-C5 69°; C3-C4-C5-C6 58°; C4-C5-C6-C7 -108°	0.00
2	O1-C2-C3-C4 -5°; C2-C3-C4-C5 -72°; C3-C4-C5-C6 178°; C4-C5-C6-C7 -85°	0.32
3	O1-C2-C3-C4 0°; C2-C3-C4-C5 179°; C3-C4-C5-C6 61°; C4-C5-C6-C7 -109°	0.44
4	O1-C2-C3-C4 114°; C2-C3-C4-C5 -65°; C3-C4-C5-C6 -63°; C4-C5-C6-C7 98°	0.63
5	O1-C2-C3-C4 -119°; C2-C3-C4-C5 -178°; C3-C4-C5-C6 62°; C4-C5-C6-C7 -102°	1.26